Calculated positions (Å) and forces (eV/Å, ±0.009), distorted molecules. Atoms in the order of the SMILES, hydrogens last

C=CO[C@H](C=C)/C=C/C(C)C:

Energy above the relaxed shape: 0.839 eV

Positions:
C1 -0.265 -2.539 1.582
C2 -1.341 -2.620 0.867
O3 -2.069 -1.671 0.328
C4 -1.622 -0.361 0.468
C5 -2.798 0.611 0.151
C6 -3.935 0.237 -0.262
C7 -0.395 0.002 -0.386
C8 0.683 0.544 0.011
C9 1.899 0.949 -0.899
C10 3.097 0.107 -0.424
C11 2.138 2.422 -0.907
H12 0.237 -3.478 1.999
H13 0.234 -1.618 1.805
H14 -1.788 -3.596 0.695
H15 -1.301 -0.158 1.529
H16 -2.521 1.652 0.297
H17 -4.162 -0.771 -0.432
H18 -4.718 0.955 -0.522
H19 -0.612 -0.290 -1.444
H20 0.866 0.838 1.017
H21 1.583 0.581 -1.911
H22 3.340 0.364 0.634
H23 2.891 -0.989 -0.434
H24 3.935 0.344 -1.054
H25 2.366 2.722 0.126
H26 2.990 2.634 -1.517
H27 1.265 2.967 -1.220

Forces:
C1 3.099 -1.187 2.065
C2 -1.191 -2.293 -0.364
O3 -0.929 1.043 -1.075
C4 0.380 2.424 1.070
C5 5.088 0.406 1.598
C6 -3.972 0.278 -1.580
C7 -4.659 -2.689 -2.083
C8 4.313 2.480 -0.417
C9 -2.091 -2.627 -0.050
C10 -0.547 0.010 0.784
C11 0.164 -0.155 1.213
H12 -1.033 1.464 -0.781
H13 0.145 0.233 0.032
H14 -0.019 0.165 -0.131
H15 -0.512 -0.317 -0.619
H16 -0.129 -0.109 -0.027
H17 -0.254 -1.278 -0.102
H18 0.297 -0.219 0.216
H19 0.665 0.418 0.707
H20 -0.199 -0.009 1.028
H21 0.497 0.428 0.568
H22 -0.027 -0.059 -0.728
H23 0.070 0.867 -0.223
H24 0.606 -0.124 -0.125
H25 0.046 0.181 -0.249
H26 0.432 0.420 -0.428
H27 -0.241 0.247 -0.298

O=C(CS)NCc1cccs1:

Energy above the relaxed shape: 6.595 eV

Positions:
O1 0.436 1.914 -1.185
C2 0.343 1.651 0.019
C3 1.491 2.393 0.885
S4 1.755 1.821 2.591
N5 -0.433 1.210 0.740
C6 -1.558 0.613 -0.096
C7 -1.110 -1.044 -0.625
C8 -0.403 -1.241 -1.542
C9 -0.116 -2.679 -1.510
C10 -0.569 -3.326 -0.327
S11 -1.475 -2.211 0.725
H12 2.711 2.240 0.391
H13 1.244 3.386 1.099
H14 2.205 0.576 2.484
H15 -0.403 1.002 1.622
H16 -2.325 0.507 0.673
H17 -1.709 1.155 -0.902
H18 -0.082 -0.703 -2.347
H19 0.513 -3.331 -2.299
H20 -0.541 -4.384 0.052

Forces:
O1 -1.078 -1.246 0.098
C2 14.530 9.822 -6.564
C3 4.516 -3.392 -1.335
S4 -0.520 0.307 0.917
N5 -13.215 -6.641 -1.039
C6 1.397 -6.122 5.005
C7 -10.110 8.627 14.597
C8 7.169 -6.748 -9.126
C9 1.521 -3.998 0.467
C10 0.110 0.111 -0.706
S11 1.365 0.381 -3.216
H12 -4.104 0.891 0.882
H13 -0.226 1.681 -0.426
H14 0.113 -0.213 -0.515
H15 0.764 -1.083 6.075
H16 -0.625 0.000 -0.887
H17 -0.979 2.695 -3.457
H18 0.631 1.838 -1.551
H19 -1.577 1.858 1.810
H20 0.314 1.231 -1.029